Conformers, computed (gas phase, atoms numbered as in the SMILES, hydrogens last, ±0.4 kJ/mol):

**C#CCC/C(=N/C[N+](=O)[O-])OC**

| conformer | shape | relative energy (kJ/mol) |
| --- | --- | --- |
| 1 | C2-C3-C4-C5 -180°; C3-C4-C5-N6 1°; C5-N6-C7-N8 -69°; N6-C7-N8-O9 179°; C4-C5-O11-C12 -11° | 0.0 |
| 2 | C2-C3-C4-C5 180°; C3-C4-C5-N6 0°; C5-N6-C7-N8 -180°; N6-C7-N8-O9 -88°; C4-C5-O11-C12 0° | 3.7 |
| 3 | C2-C3-C4-C5 -63°; C3-C4-C5-N6 -71°; C5-N6-C7-N8 71°; N6-C7-N8-O9 -178°; C4-C5-O11-C12 3° | 5.5 |
| 4 | C2-C3-C4-C5 -176°; C3-C4-C5-N6 -88°; C5-N6-C7-N8 -71°; N6-C7-N8-O9 -180°; C4-C5-O11-C12 8° | 5.7 |

**C#CCC/C(=N\C[Si](C)(C)C)OC**

| conformer | shape | relative energy (kJ/mol) |
| --- | --- | --- |
| 1 | C2-C3-C4-C5 -179°; C3-C4-C5-N6 -91°; C5-N6-C7-Si8 -102°; N6-C7-Si8-C9 63°; C4-C5-O12-C13 -177° | 0.0 |
| 2 | C2-C3-C4-C5 179°; C3-C4-C5-N6 -90°; C5-N6-C7-Si8 -102°; N6-C7-Si8-C9 61°; C4-C5-O12-C13 -177° | 0.0 |
| 3 | C2-C3-C4-C5 180°; C3-C4-C5-N6 -172°; C5-N6-C7-Si8 -105°; N6-C7-Si8-C9 61°; C4-C5-O12-C13 179° | 2.4 |
| 4 | C2-C3-C4-C5 -64°; C3-C4-C5-N6 153°; C5-N6-C7-Si8 -108°; N6-C7-Si8-C9 -179°; C4-C5-O12-C13 180° | 2.7 |

**C#CCC/C(=N/Cc1ccc(F)cc1)OC**

| conformer | shape | relative energy (kJ/mol) |
| --- | --- | --- |
| 1 | C2-C3-C4-C5 178°; C3-C4-C5-N6 -1°; C5-N6-C7-C8 -84°; N6-C7-C8-C9 -65°; C4-C5-O15-C16 1° | 0.0 |
| 2 | C2-C3-C4-C5 180°; C3-C4-C5-N6 0°; C5-N6-C7-C8 -87°; N6-C7-C8-C9 -76°; C4-C5-O15-C16 5° | 0.0 |
| 3 | C2-C3-C4-C5 -179°; C3-C4-C5-N6 0°; C5-N6-C7-C8 -180°; N6-C7-C8-C9 -89°; C4-C5-O15-C16 1° | 2.8 |